Calculated binding of pairs of molecules (isolated molecules, best geometry found, against the relaxed molecules far apart, ±0.1 kcal/mol):

| pair | interaction energy (kcal/mol) |
| --- | --- |
| [NH4+] (ammonium) with CC(=O)O (acetic acid) | -24.4 |
| O=C[C@@H]1N[C@@H]1F with c1ccccc1 (benzene) | -4.1 |
| Clc1ccccc1 (chlorobenzene) with OO (hydrogen peroxide) | -4.3 |
| CN(C)C (trimethylamine) with [SiH4] | -4.8 |
| CC/C=N/N with N (ammonia) | -5.6 |
| C=C(C)[C@@H]1C=N1 with c1ccccc1 (benzene) | -4.5 |
| CCl (chloromethane) with O=CC=O (glyoxal) | -4.0 |
| O=C1NC[C@@H]1Br with CCO (ethanol) | -9.8 |
| C[NH3+] (methylammonium) with Clc1ccccc1 (chlorobenzene) | -15.7 |
| CSC (dimethyl sulfide) with c1cc[nH]c1 (pyrrole) | -5.7 |
| CC[C@@H]1CC1=O with CCO (ethanol) | -5.3 |
| N/C=C/CCl with Nc1ccccc1 (aniline) | -7.5 |